Conformers of CP(C)CC(=O)OCc1ccc([N+](=O)[O-])cc1, computed (isolated molecules, atoms numbered as in the SMILES, hydrogens last, machine-learned potential, ±0.1 kcal/mol)

conformer: shape | energy above the lowest (kcal/mol)
1: C1-P2-C4-C5 -59°; P2-C4-C5-O6 80°; C4-C5-O7-C8 178°; C5-O7-C8-C9 85°; O7-C8-C9-C10 81° | 0.00
2: C1-P2-C4-C5 -165°; P2-C4-C5-O6 99°; C4-C5-O7-C8 168°; C5-O7-C8-C9 -72°; O7-C8-C9-C10 128° | 0.11
3: C1-P2-C4-C5 44°; P2-C4-C5-O6 81°; C4-C5-O7-C8 176°; C5-O7-C8-C9 -176°; O7-C8-C9-C10 -148° | 0.45
4: C1-P2-C4-C5 -178°; P2-C4-C5-O6 84°; C4-C5-O7-C8 177°; C5-O7-C8-C9 86°; O7-C8-C9-C10 -99° | 0.88